Vibrations of C1CC[C@@H]2S[C@@H]3NCC[C@H]3NC[C@@H]2C1, C11H20N2S, calculated (gas phase, harmonic)

Harmonic vibrations (cm^-1): 58, 83, 103, 144, 179, 212, 227, 262, 296, 310, 338, 370, 392, 440, 465, 520, 550, 563, 568, 610, 700, 708, 790, 799, 818, 844, 864, 887, 891, 927, 945, 950, 978, 986, 1042, 1049, 1063, 1085, 1092, 1099, 1118, 1129, 1136, 1156, 1159, 1194, 1201, 1217, 1235, 1251, 1261, 1280, 1290, 1304, 1318, 1322, 1325, 1338, 1347, 1362, 1369, 1378, 1386, 1389, 1397, 1400, 1418, 1437, 1482, 1486, 1494, 1496, 1500, 1501, 1506, 1537, 2912, 2973, 3012, 3016, 3019, 3025, 3026, 3026, 3037, 3047, 3058, 3066, 3076, 3076, 3080, 3081, 3086, 3125, 3526, 3561
Zero-point energy: 8.378 eV
Entropy at 298.15 K (vibrations below 60 cm^-1 counted as 60): 461.0 J/(mol K)
Rotational constants (GHz): 1.351, 0.413, 0.348